Enthalpies of isomers of C11H13FO, computed (gas phase, 298.15 K, ±0.02 eV):

| isomer | ΔH relative to the lowest isomer listed (eV) |
| --- | --- |
| CC(=O)[C@@H](F)Cc1ccc(C)cc1 | 0.000 |
| CCCC(=O)Cc1ccc(F)cc1 | 0.125 |
| Cc1ccc([C@@H](C=O)CCF)cc1 | 0.329 |
| Cc1ccc(C[C@@H](C=O)CF)cc1 | 0.388 |
| C=CC[C@@H](CO)c1ccc(F)cc1 | 0.933 |
| C=CC[C@@H](F)COc1ccccc1 | 1.180 |